Enthalpies of homolysis, computed (gas phase, 298.15 K, machine-learned potential, ±2 kJ/mol)

**CC(C)(C(N)=O)c1ccccc1**

bond  radicals formed                                 enthalpy of homolysis (kJ/mol)
C-C   C[C](C)c1ccccc1 + N[C]=O                        308
C-C   methyl radical, [CH3] + C[C](C(N)=O)c1ccccc1    316
C-C   C[C](C)C(N)=O + phenyl radical, [c]1ccccc1      390
C-N   CC(C)([C]=O)c1ccccc1 + amino radical, [NH2]     413
C-H   [CH2]C(C)(C(N)=O)c1ccccc1 + hydrogen atom, [H]  427
C-H   CC(C)(C(N)=O)c1[c]cccc1 + hydrogen atom, [H]    467
N-H   CC(C)(C([NH])=O)c1ccccc1 + hydrogen atom, [H]   469
C-H   CC(C)(C(N)=O)c1c[c]ccc1 + hydrogen atom, [H]    471
C-H   CC(C)(C(N)=O)c1cc[c]cc1 + hydrogen atom, [H]    473

**CC#CC1CNC1=O**

bond  radicals formed                        enthalpy of homolysis (kJ/mol)
C-H   CC#C[C]1CNC1=O + hydrogen atom, [H]    368
C-H   [CH2]C#CC1CNC1=O + hydrogen atom, [H]  381
C-H   CC#CC1[CH]NC1=O + hydrogen atom, [H]   413
N-H   CC#CC1C[N]C1=O + hydrogen atom, [H]    453
C-C   [C]#CC + O=C1[CH]CN1                   518
C-C   methyl radical, [CH3] + [C]#CC1CNC1=O  528

**CN(C)c1ccncc1F**

bond  radicals formed                          enthalpy of homolysis (kJ/mol)
C-N   methyl radical, [CH3] + C[N]c1ccncc1F    309
C-H   [CH2]N(C)c1ccncc1F + hydrogen atom, [H]  383
C-N   C[N]C + Fc1[c]ccnc1                      405
C-H   CN(C)c1c[c]ncc1F + hydrogen atom, [H]    452
C-H   CN(C)c1ccn[c]c1F + hydrogen atom, [H]    453
C-H   CN(C)c1[c]cncc1F + hydrogen atom, [H]    470
C-F   CN(C)c1[c]cncc1 + fluorine atom, [F]     508

**FC(F)(F)Oc1cccc(Cc2nncs2)c1**

bond  radicals formed                                      enthalpy of homolysis (kJ/mol)
C-O   F[C](F)F + [O]c1cccc(Cc2nncs2)c1                     341
C-H   FC(F)(F)Oc1cccc([CH]c2nncs2)c1 + hydrogen atom, [H]  343
C-C   FC(F)(F)Oc1c[c]ccc1 + [CH2]c1nncs1                   388
C-C   [CH2]c1cccc(OC(F)(F)F)c1 + [c]1nncs1                 397
C-O   [O]C(F)(F)F + [c]1cccc(Cc2nncs2)c1                   462
C-H   FC(F)(F)Oc1c[c]cc(Cc2nncs2)c1 + hydrogen atom, [H]   474
C-H   FC(F)(F)Oc1cccc(Cc2nn[c]s2)c1 + hydrogen atom, [H]   475
C-H   FC(F)(F)Oc1cc[c]c(Cc2nncs2)c1 + hydrogen atom, [H]   478
C-H   FC(F)(F)Oc1[c]c(Cc2nncs2)ccc1 + hydrogen atom, [H]   478
C-H   FC(F)(F)Oc1[c]ccc(Cc2nncs2)c1 + hydrogen atom, [H]   480
C-F   fluorine atom, [F] + F[C](F)Oc1cccc(Cc2nncs2)c1      532

**C#CCc1ccc(CC=C)s1**

bond  radicals formed                             enthalpy of homolysis (kJ/mol)
C-H   C#CCc1ccc([CH]C=C)s1 + hydrogen atom, [H]   318
C-H   C#C[CH]c1ccc(CC=C)s1 + hydrogen atom, [H]   319
C-C   C#CCc1ccc([CH2])s1 + vinyl radical, [CH]=C  357
C-C   C#CCc1cc[c]s1 + allyl radical, [CH2]C=C     390
C-C   C#C[CH2] + C=CCc1cc[c]s1                    397
C-C   [C]#C + [CH2]c1ccc(CC=C)s1                  452
C-H   C#CCc1ccc(C[C]=C)s1 + hydrogen atom, [H]    453
C-H   [CH]=CCc1ccc(CC#C)s1 + hydrogen atom, [H]   466
C-H   C#CCc1[c]cc(CC=C)s1 + hydrogen atom, [H]    482
C-H   C#CCc1c[c]c(CC=C)s1 + hydrogen atom, [H]    482
C-H   [C]#CCc1ccc(CC=C)s1 + hydrogen atom, [H]    558

**COCOC(=O)c1cccc(N)c1**

bond  radicals formed                                 enthalpy of homolysis (kJ/mol)
C-O   methyl radical, [CH3] + Nc1cccc(C(=O)OC[O])c1   347
C-O   methoxy radical, C[O] + [CH2]OC(=O)c1cccc(N)c1  371
C-O   [CH2]OC + Nc1cccc(C([O])=O)c1                   374
N-H   COCOC(=O)c1cccc([NH])c1 + hydrogen atom, [H]    384
C-O   COC[O] + Nc1cccc([C]=O)c1                       406
C-H   [CH2]OCOC(=O)c1cccc(N)c1 + hydrogen atom, [H]   408
C-H   CO[CH]OC(=O)c1cccc(N)c1 + hydrogen atom, [H]    411
C-N   COCOC(=O)c1c[c]ccc1 + amino radical, [NH2]      438
C-C   COCO[C]=O + Nc1c[c]ccc1                         446
C-H   COCOC(=O)c1c[c]cc(N)c1 + hydrogen atom, [H]     472
C-H   COCOC(=O)c1cc[c]c(N)c1 + hydrogen atom, [H]     474
C-H   COCOC(=O)c1[c]ccc(N)c1 + hydrogen atom, [H]     480
C-H   COCOC(=O)c1[c]c(N)ccc1 + hydrogen atom, [H]     481

**C#CCC(CCC#N)OC(C)=O**

bond  radicals formed                               enthalpy of homolysis (kJ/mol)
C-C   C#C[CH2] + CC(=O)O[CH]CCC#N                   329
C-C   C#CCC([CH2])OC(C)=O + [CH2]C#N                355
C-H   C#C[CH]C(CCC#N)OC(C)=O + hydrogen atom, [H]   378
C-O   C#CC[CH]CCC#N + CC([O])=O                     380
C-C   C#CC[CH]OC(C)=O + [CH2]CC#N                   385
C-H   C#CCC(C[CH]C#N)OC(C)=O + hydrogen atom, [H]   387
C-C   C#CCC(CCC#N)O[C]=O + methyl radical, [CH3]    397
C-H   C#CCC(CCC#N)OC([CH2])=O + hydrogen atom, [H]  413
C-H   C#CC[C](CCC#N)OC(C)=O + hydrogen atom, [H]    416
C-O   C#CCC([O])CCC#N + acetyl radical, C[C]=O      420
C-H   C#CCC([CH]CC#N)OC(C)=O + hydrogen atom, [H]   425
C-C   C#CCC(C[CH2])OC(C)=O + [C]#N                  507
C-C   [C]#C + [CH2]C(CCC#N)OC(C)=O                  526
C-H   [C]#CCC(CCC#N)OC(C)=O + hydrogen atom, [H]    558

**CC#CC=CCC=O**

bond  radicals formed                        enthalpy of homolysis (kJ/mol)
C-C   [CH2]C=CC#CC + formyl radical, [CH]=O  271
C-H   CC#CC=C[CH]C=O + hydrogen atom, [H]    322
C-H   [CH2]C#CC=CCC=O + hydrogen atom, [H]   367
C-H   CC#CC=CC[C]=O + hydrogen atom, [H]     373
C-C   [CH]=CC#CC + [CH2]C=O                  403
C-H   CC#C[C]=CCC=O + hydrogen atom, [H]     427
C-H   CC#CC=[C]CC=O + hydrogen atom, [H]     464
C-C   methyl radical, [CH3] + [C]#CC=CCC=O   514
C-C   [C]#CC + [CH]=CCC=O                    580